Calculated enthalpies of isomers (isolated molecules, 298.15 K)

**C10H14O3 (±0.2 kcal/mol)**

isomer	relative enthalpy (kcal/mol)
O=C1OC[C@@H](C2CCC2)[C@H]1[C@H]1CO1	0.9
O=C1OC[C@@H](C2CCC2)[C@H]1[C@@H]1CO1	0.8
O=C1OC[C@@H](C2CCC2)[C@@H]1[C@H]1CO1	0.1
O=C1OC[C@@H](C2CCC2)[C@@H]1[C@@H]1CO1	0.0

**C15H19FO (±0.3 kcal/mol)**

isomer	relative enthalpy (kcal/mol)
C=C[C@@H](OC/C=C\C(C)C)c1ccc(F)cc1	1.1
C=C[C@@H](OC/C=C/C(C)C)c1ccc(F)cc1	0.0

**C4H4O2 (±0.3 kcal/mol)**

isomer	relative enthalpy (kcal/mol)
O=C[C@@H]1CC1=O	27.7
C=CC(=O)C=O	10.0
Oc1ccoc1	5.1
Oc1ccco1	0.0

**C10H18O (±0.5 kcal/mol)**

isomer	relative enthalpy (kcal/mol)
COC[C@@H]1C=C(C(C)(C)C)C1	46.4
CC(C)(C)[C@@H]1C=C(CCO)C1	36.2
CO[C@@]12CCCC[C@H]1CCC2	9.7
C[C@@H]1CCC[C@@H]2CCCO[C@H]21	0.0